Geometry (computed, gas phase, Å, at the energy minimum)

42
C14H23NO4
C -2.55 -2.26 -0.73
C 0.01 1.73 -0.83
C 1.35 1.02 -0.60
H -3.60 -2.44 -0.94
C 1.03 -0.29 0.14
H -0.55 -2.39 0.97
H -2.81 0.36 1.99
H -1.79 -1.51 2.96
H -1.10 4.13 -2.01
H 3.60 -0.45 -0.39
C -0.47 -0.52 -0.09
H -0.16 1.56 1.86
C -0.01 3.20 -0.44
O 0.87 3.71 0.23
H 4.88 -2.57 -0.17
C -1.19 3.99 -0.93
H -0.15 -2.08 -1.54
H -2.02 0.95 -0.48
C -1.12 -1.45 0.94
C -1.15 1.39 1.44
C -1.22 -0.83 2.32
C 3.82 -2.59 -0.43
H -1.66 2.36 1.47
H -0.28 1.69 -1.88
O 1.77 -1.41 -0.31
H -2.12 3.46 -0.75
H 3.73 -2.68 -1.51
H 3.21 -1.24 1.14
H -1.21 4.97 -0.45
C 3.13 -1.34 0.05
H -0.22 -0.73 2.76
H 1.83 0.78 -1.56
H 2.03 1.66 -0.04
H -1.97 -3.20 -0.79
N -1.86 0.47 2.32
H 3.37 -3.47 0.03
O -2.08 -1.37 -1.70
H -0.35 -0.48 -2.27
O -2.47 -1.74 0.56
C -1.04 0.91 -0.02
H 1.23 -0.16 1.21
C -0.70 -1.13 -1.47
SMILES: CCO[C@H]1C[C@H](C(C)=O)[C@@H]2CNC[C@H]3OCOC[C@]321